**Calculated conformers (gas phase, atoms numbered as in the SMILES, hydrogens last, ±0.4 kJ/mol)**

OCCC1=CCCC1:

conformer: shape | relative energy (kJ/mol)
1: H9-O1-C2-C3 -46°; O1-C2-C3-C4 62°; C2-C3-C4-C5 -104° | 0.00
2: H9-O1-C2-C3 -49°; O1-C2-C3-C4 65°; C2-C3-C4-C5 13° | 3.20
3: H9-O1-C2-C3 -180°; O1-C2-C3-C4 180°; C2-C3-C4-C5 1° | 7.24
4: H9-O1-C2-C3 -62°; O1-C2-C3-C4 -178°; C2-C3-C4-C5 -115° | 7.24
5: H9-O1-C2-C3 179°; O1-C2-C3-C4 178°; C2-C3-C4-C5 114° | 7.46

C[C@@H](CCC#N)OC(=O)CCF:

1: C1-C2-C3-C4 -178°; C2-C3-C4-C5 -75°; C1-C2-O7-C8 141°; C2-O7-C8-O9 -1°; O7-C8-C10-C11 -168° | 0.00
2: C1-C2-C3-C4 -179°; C2-C3-C4-C5 62°; C1-C2-O7-C8 79°; C2-O7-C8-O9 0°; O7-C8-C10-C11 -180° | 2.68
3: C1-C2-C3-C4 65°; C2-C3-C4-C5 73°; C1-C2-O7-C8 157°; C2-O7-C8-O9 -2°; O7-C8-C10-C11 32° | 2.80
4: C1-C2-C3-C4 71°; C2-C3-C4-C5 76°; C1-C2-O7-C8 162°; C2-O7-C8-O9 -1°; O7-C8-C10-C11 -163° | 3.26
5: C1-C2-C3-C4 65°; C2-C3-C4-C5 -75°; C1-C2-O7-C8 157°; C2-O7-C8-O9 -3°; O7-C8-C10-C11 -42° | 4.69